# Isomers (computed, gas phase, 298.15 K)

## C4H8N2O2 (±0.18 kcal/mol)

isomer,ΔH relative to the lowest isomer listed (kcal/mol)
COC(=O)[C@@H]1C[N@]1N,0.0
COC(=O)[C@@H]1C[N@@]1N,0.2

## C12H15NO3S (±0.3 kcal/mol)

isomer,ΔH relative to the lowest isomer listed (kcal/mol)
C=C[C@@H](N/C=C\S(C)(=O)=O)Oc1ccccc1,0.0
C=C[C@@H](N/C=C/S(C)(=O)=O)Oc1ccccc1,2.4

## C10H6FNO3 (±0.7 kcal/mol)

isomer,ΔH relative to the lowest isomer listed (kcal/mol)
O=[N+]([O-])c1ccc(-c2ccc(F)o2)cc1,27.0
Cc1c(C#CF)cc(C(=O)O)nc1C=O,0.0
O=[N+]([O-])c1ccc(-c2ccc(F)cc2)o1,28.9